Bond strengths, computed (gas phase, 298.15 K, machine-learned potential, ±0.02 eV)

C=CC(CC(=O)O)OC=CC=O:

bond	radicals formed	bond dissociation enthalpy (eV)
C-C	[CH]=C (vinyl radical) + O=CC=CO[CH]CC(=O)O	4.324
C-C	C=C[CH]OC=CC=O + [CH2]C(=O)O	3.070
C-C	[CH2]C(C=C)OC=CC=O + O=[C]O	4.047
C-O	C=CC(C[C]=O)OC=CC=O + [OH] (hydroxyl radical)	4.772
C-O	C=C[CH]CC(=O)O + [O]C=CC=O	2.352
C-O	C=CC([O])CC(=O)O + [CH]=CC=O	4.555
C-C	[CH]=COC(C=C)CC(=O)O + [CH]=O (formyl radical)	4.373
C-H	[CH]=CC(CC(=O)O)OC=CC=O + [H] (hydrogen atom)	4.864
C-H	C=[C]C(CC(=O)O)OC=CC=O + [H] (hydrogen atom)	4.767
C-H	C=C[C](CC(=O)O)OC=CC=O + [H] (hydrogen atom)	3.789
C-H	C=CC([CH]C(=O)O)OC=CC=O + [H] (hydrogen atom)	4.163
O-H	C=CC(CC([O])=O)OC=CC=O + [H] (hydrogen atom)	4.783
C-H	C=CC(CC(=O)O)O[C]=CC=O + [H] (hydrogen atom)	4.769
C-H	C=CC(CC(=O)O)OC=[C]C=O + [H] (hydrogen atom)	4.936
C-H	C=CC(CC(=O)O)OC=C[C]=O + [H] (hydrogen atom)	3.982

C=CC(CC(C)=O)OC=C[Si](C)(C)C:

bond	radicals formed	bond dissociation enthalpy (eV)
C-C	[CH]=C (vinyl radical) + CC(=O)C[CH]OC=C[Si](C)(C)C	4.218
C-C	C=C[CH]OC=C[Si](C)(C)C + [CH2]C(C)=O	2.932
C-C	[CH2]C(C=C)OC=C[Si](C)(C)C + C[C]=O (acetyl radical)	3.649
C-C	C=CC(C[C]=O)OC=C[Si](C)(C)C + [CH3] (methyl radical)	3.684
C-O	C=C[CH]CC(C)=O + C[Si](C)(C)C=C[O]	2.224
C-O	C=CC([O])CC(C)=O + [CH]=C[Si](C)(C)C	4.320
C-Si	[CH]=COC(C=C)CC(C)=O + C[Si](C)C	4.573
C-Si	C=CC(CC(C)=O)OC=C[Si](C)C + [CH3] (methyl radical)	3.964
C-H	[CH]=CC(CC(C)=O)OC=C[Si](C)(C)C + [H] (hydrogen atom)	4.832
C-H	C=[C]C(CC(C)=O)OC=C[Si](C)(C)C + [H] (hydrogen atom)	4.741
C-H	C=C[C](CC(C)=O)OC=C[Si](C)(C)C + [H] (hydrogen atom)	3.595
C-H	C=CC([CH]C(C)=O)OC=C[Si](C)(C)C + [H] (hydrogen atom)	4.000
C-H	[CH2]C(=O)CC(C=C)OC=C[Si](C)(C)C + [H] (hydrogen atom)	4.173
C-H	C=CC(CC(C)=O)O[C]=C[Si](C)(C)C + [H] (hydrogen atom)	4.635
C-H	C=CC(CC(C)=O)OC=[C][Si](C)(C)C + [H] (hydrogen atom)	4.562
C-H	[CH2][Si](C)(C)C=COC(C=C)CC(C)=O + [H] (hydrogen atom)	4.373

C=CC(CC)OC=CC#N:

bond	radicals formed	bond dissociation enthalpy (eV)
C-C	[CH]=C (vinyl radical) + CC[CH]OC=CC#N	4.297
C-C	C=C[CH]OC=CC#N + [CH2]C (ethyl radical)	3.244
C-C	[CH2]C(C=C)OC=CC#N + [CH3] (methyl radical)	3.969
C-O	C=C[CH]CC + N#CC=C[O]	2.301
C-O	C=CC([O])CC + [CH]=CC#N	4.596
C-C	[CH]=COC(C=C)CC + [C]#N	5.868
C-H	[CH]=CC(CC)OC=CC#N + [H] (hydrogen atom)	4.854
C-H	C=[C]C(CC)OC=CC#N + [H] (hydrogen atom)	4.737
C-H	C=C[C](CC)OC=CC#N + [H] (hydrogen atom)	3.694
C-H	C=CC([CH]C)OC=CC#N + [H] (hydrogen atom)	4.334
C-H	[CH2]CC(C=C)OC=CC#N + [H] (hydrogen atom)	4.417
C-H	C=CC(CC)O[C]=CC#N + [H] (hydrogen atom)	4.771
C-H	C=CC(CC)OC=[C]C#N + [H] (hydrogen atom)	4.658

C=CC(CCO)OC=CCC:

bond	radicals formed	bond dissociation enthalpy (eV)
C-C	[CH]=C (vinyl radical) + CCC=CO[CH]CCO	4.245
C-C	C=C[CH]OC=CCC + [CH2]CO	3.226
C-C	[CH2]C(C=C)OC=CCC + [CH2]O	3.880
C-O	[CH2]CC(C=C)OC=CCC + [OH] (hydroxyl radical)	4.141
C-O	C=C[CH]CCO + CCC=C[O]	2.172
C-O	C=CC([O])CCO + [CH]=CCC	4.369
C-C	[CH]=COC(C=C)CCO + [CH2]C (ethyl radical)	4.441
C-C	[CH2]C=COC(C=C)CCO + [CH3] (methyl radical)	3.175
C-H	[CH]=CC(CCO)OC=CCC + [H] (hydrogen atom)	4.858
C-H	C=[C]C(CCO)OC=CCC + [H] (hydrogen atom)	4.720
C-H	C=C[C](CCO)OC=CCC + [H] (hydrogen atom)	3.636
C-H	C=CC([CH]CO)OC=CCC + [H] (hydrogen atom)	4.392
C-H	C=CC(C[CH]O)OC=CCC + [H] (hydrogen atom)	4.060
O-H	C=CC(CC[O])OC=CCC + [H] (hydrogen atom)	4.627
C-H	C=CC(CCO)O[C]=CCC + [H] (hydrogen atom)	4.744
C-H	C=CC(CCO)OC=[C]CC + [H] (hydrogen atom)	4.746
C-H	C=CC(CCO)OC=C[CH]C + [H] (hydrogen atom)	3.699
C-H	[CH2]CC=COC(C=C)CCO + [H] (hydrogen atom)	4.408

C=CC(CCO)OC=CCC(C)=O:

bond	radicals formed	bond dissociation enthalpy (eV)
C-C	[CH]=C (vinyl radical) + CC(=O)CC=CO[CH]CCO	4.246
C-C	C=C[CH]OC=CCC(C)=O + [CH2]CO	3.244
C-C	[CH2]C(C=C)OC=CCC(C)=O + [CH2]O	3.893
C-O	[CH2]CC(C=C)OC=CCC(C)=O + [OH] (hydroxyl radical)	4.131
C-O	C=C[CH]CCO + CC(=O)CC=C[O]	2.202
C-O	C=CC([O])CCO + [CH]=CCC(C)=O	4.401
C-C	[CH]=COC(C=C)CCO + [CH2]C(C)=O	4.254
C-C	[CH2]C=COC(C=C)CCO + C[C]=O (acetyl radical)	2.939
C-C	C=CC(CCO)OC=CC[C]=O + [CH3] (methyl radical)	3.708
C-H	[CH]=CC(CCO)OC=CCC(C)=O + [H] (hydrogen atom)	4.825
C-H	C=[C]C(CCO)OC=CCC(C)=O + [H] (hydrogen atom)	4.734
C-H	C=C[C](CCO)OC=CCC(C)=O + [H] (hydrogen atom)	3.666
C-H	C=CC([CH]CO)OC=CCC(C)=O + [H] (hydrogen atom)	4.317
C-H	C=CC(C[CH]O)OC=CCC(C)=O + [H] (hydrogen atom)	4.030
O-H	C=CC(CC[O])OC=CCC(C)=O + [H] (hydrogen atom)	4.570
C-H	C=CC(CCO)O[C]=CCC(C)=O + [H] (hydrogen atom)	4.636
C-H	C=CC(CCO)OC=[C]CC(C)=O + [H] (hydrogen atom)	4.863
C-H	C=CC(CCO)OC=C[CH]C(C)=O + [H] (hydrogen atom)	3.543
C-H	[CH2]C(=O)CC=COC(C=C)CCO + [H] (hydrogen atom)	4.178

C=CC(CCO)OC=CCCO:

bond	radicals formed	bond dissociation enthalpy (eV)
C-C	[CH]=C (vinyl radical) + OCC[CH]OC=CCCO	4.243
C-C	C=C[CH]OC=CCCO + [CH2]CO	3.260
C-C	[CH2]C(C=C)OC=CCCO + [CH2]O	3.821
C-O	[CH2]CC(C=C)OC=CCCO + [OH] (hydroxyl radical)	4.084
C-O	C=C[CH]CCO + [O]C=CCCO	2.142
C-O	C=CC([O])CCO + [CH]=CCCO	4.347
C-C	[CH]=COC(C=C)CCO + [CH2]CO	4.505
C-C	[CH2]C=COC(C=C)CCO + [CH2]O	3.072
C-O	[CH2]CC=COC(C=C)CCO + [OH] (hydroxyl radical)	4.123
C-H	[CH]=CC(CCO)OC=CCCO + [H] (hydrogen atom)	4.823
C-H	C=[C]C(CCO)OC=CCCO + [H] (hydrogen atom)	4.738
C-H	C=C[C](CCO)OC=CCCO + [H] (hydrogen atom)	3.641
C-H	C=CC([CH]CO)OC=CCCO + [H] (hydrogen atom)	4.351
C-H	C=CC(C[CH]O)OC=CCCO + [H] (hydrogen atom)	4.074
O-H	C=CC(CC[O])OC=CCCO + [H] (hydrogen atom)	4.520
C-H	C=CC(CCO)O[C]=CCCO + [H] (hydrogen atom)	4.656
C-H	C=CC(CCO)OC=[C]CCO + [H] (hydrogen atom)	4.777
C-H	C=CC(CCO)OC=C[CH]CO + [H] (hydrogen atom)	3.781
C-H	C=CC(CCO)OC=CC[CH]O + [H] (hydrogen atom)	4.105
O-H	C=CC(CCO)OC=CCC[O] + [H] (hydrogen atom)	4.565

C=CC(CCl)OC=CC#N:

bond	radicals formed	bond dissociation enthalpy (eV)
C-C	[CH]=C (vinyl radical) + N#CC=CO[CH]CCl	4.209
C-C	C=C[CH]OC=CC#N + [CH2]Cl	3.119
C-Cl	[CH2]C(C=C)OC=CC#N + [Cl] (chlorine atom)	3.649
C-O	C=C[CH]CCl + N#CC=C[O]	2.206
C-O	C=CC([O])CCl + [CH]=CC#N	4.584
C-C	[CH]=COC(C=C)CCl + [C]#N	5.840
C-H	[CH]=CC(CCl)OC=CC#N + [H] (hydrogen atom)	4.829
C-H	C=[C]C(CCl)OC=CC#N + [H] (hydrogen atom)	4.748
C-H	C=C[C](CCl)OC=CC#N + [H] (hydrogen atom)	3.660
C-H	C=CC([CH]Cl)OC=CC#N + [H] (hydrogen atom)	4.272
C-H	C=CC(CCl)O[C]=CC#N + [H] (hydrogen atom)	4.774
C-H	C=CC(CCl)OC=[C]C#N + [H] (hydrogen atom)	4.654

C=CC(CF)OC=COC(C)=O:

bond	radicals formed	bond dissociation enthalpy (eV)
C-C	[CH]=C (vinyl radical) + CC(=O)OC=CO[CH]CF	4.168
C-C	C=C[CH]OC=COC(C)=O + [CH2]F	3.257
C-F	[CH2]C(C=C)OC=COC(C)=O + [F] (fluorine atom)	4.866
C-O	C=C[CH]CF + CC(=O)OC=C[O]	1.934
C-O	C=CC([O])CF + [CH]=COC(C)=O	4.361
C-O	[CH]=COC(C=C)CF + CC([O])=O	4.284
C-O	C=CC(CF)OC=C[O] + C[C]=O (acetyl radical)	2.953
C-C	C=CC(CF)OC=CO[C]=O + [CH3] (methyl radical)	4.139
C-H	[CH]=CC(CF)OC=COC(C)=O + [H] (hydrogen atom)	4.838
C-H	C=[C]C(CF)OC=COC(C)=O + [H] (hydrogen atom)	4.768
C-H	C=C[C](CF)OC=COC(C)=O + [H] (hydrogen atom)	3.549
C-H	C=CC([CH]F)OC=COC(C)=O + [H] (hydrogen atom)	4.346
C-H	C=CC(CF)O[C]=COC(C)=O + [H] (hydrogen atom)	4.763
C-H	C=CC(CF)OC=[C]OC(C)=O + [H] (hydrogen atom)	4.917
C-H	[CH2]C(=O)OC=COC(C=C)CF + [H] (hydrogen atom)	4.257